## Bond lengths and angles of CC[P@](C)[C@@H](Nc1ccc(Br)[nH]1)c1cccc(S(C)(=O)=O)c1OC (computed, isolated molecules, atoms numbered as in the SMILES, hydrogens last)

bond	length (Å)
C1-C2	1.526
C2-P3	1.844
P3-C4	1.834
P3-C5	1.869
C5-N6	1.466
N6-C7	1.400
C7:C8	1.374
C8:C9	1.429
C9:C10	1.364
C10-Br11	1.864
C10:N12	1.376
C5-C13	1.514
C13:C14	1.397
C14:C15	1.386
C15:C16	1.390
C16:C17	1.389
C17-S18	1.775
S18-C19	1.762
S18=O20	1.433
S18=O21	1.435
C17:C22	1.400
C22-O23	1.377
O23-C24	1.436
N12:C7	1.370
C22:C13	1.397

angle	value (degrees)
C1-C2-P3	115.6
C2-P3-C4	98.4
C2-P3-C5	102.6
C4-P3-C5	98.0
P3-C5-N6	105.2
P3-C5-C13	112.9
N6-C5-C13	113.0
C5-N6-C7	117.8
N6-C7-C8	130.1
N6-C7-N12	121.2
C8-C7-N12	108.5
C7-C8-C9	107.3
C8-C9-C10	106.6
C9-C10-Br11	130.7